**Calculated geometry (gas phase, Å, at the energy minimum)**

20
C6H11NOS
C 1.2759 -0.4531 -0.3474
C -1.0750 -0.1307 1.3752
H -1.5916 0.3782 2.1867
H -0.1833 1.6625 0.6149
H 0.3962 -2.2275 0.4820
C 0.0356 1.1299 -2.0025
H -1.7213 -0.9368 1.0001
S -1.5139 2.0810 -1.7896
H 0.1011 -1.1627 2.6841
H 0.8870 1.7978 -1.8851
H 1.8823 -1.7185 1.2960
C 0.9614 -1.3543 0.8433
H -0.6767 -0.7145 -1.1910
H 1.9289 0.3601 -0.0235
C -0.7825 0.8231 0.2410
H 0.0624 0.6661 -2.9851
H 1.7974 -1.0201 -1.1195
O -1.9731 1.3095 -0.3608
C -0.0333 0.1120 -0.8722
N 0.2227 -0.6020 1.8535

Structure: C1C[C@@H]2CSO[C@H]2CN1

55
C20H31ClN2O
C -0.8712 0.6049 3.8222
H -3.3590 1.8331 3.6508
H -1.2898 3.3910 2.0442
H 0.8526 -1.9357 -3.5970
H -0.3464 -2.2581 -0.2489
O -0.1265 -3.5062 -2.6839
H 0.1971 0.1663 -0.1903
H 2.8200 -0.9025 0.8304
C -2.0952 2.6535 2.1207
N 1.1783 -1.8565 -1.5865
C -1.3499 1.9302 4.4045
C -0.0069 -0.6119 1.8004
H -0.0375 0.3438 -3.7113
C 0.7306 -0.5315 0.4621
H 3.0434 -2.0028 -0.8069
C 2.1755 -0.0346 0.6666
H -1.3257 1.4555 0.5001
C -0.9244 -0.0170 -3.2058
H -2.1923 -2.7224 -1.6522
C 2.5506 0.6285 -1.8838
H -0.8933 -1.2466 1.6933
C 0.2953 -2.1538 -2.6813
H 1.4775 0.6421 -2.0741
H -0.0337 0.2137 4.4046
C 2.7861 0.9005 -0.3951
C -2.0555 0.7797 -3.1077
C -1.6150 1.3250 1.5448
H -4.0682 0.8645 -2.3522
C 3.1304 -0.6549 -2.4792
H -2.4438 0.6077 1.5512
H 2.3929 1.9028 -0.2064
H -1.6530 1.7978 5.4443
H -1.6779 -0.1336 3.8929
H 0.3801 1.4420 2.3100
H 4.2191 -0.6731 -2.4055
H 2.2150 0.5179 1.6079
H -2.8135 3.4673 3.9908
C -0.9444 -1.2921 -2.6530
H 3.8619 0.9634 -0.2082
H -2.0791 1.7739 -3.5298
C -2.4983 2.5055 3.5834
Cl 3.1469 -3.3912 -2.6926
N -3.2221 -0.9622 -1.9402
C -2.1269 -1.7197 -2.0520
H 0.6418 -1.1089 2.5304
H 1.2525 -2.6280 0.3625
H -2.9310 3.0358 1.5326
C 2.5706 -1.8776 -1.7738
H 2.8828 -0.7024 -3.5417
C 0.6811 -1.8999 -0.2259
H 2.9742 1.4691 -2.4381
C -3.1715 0.2673 -2.4564
C -0.4601 0.7362 2.3567
H 0.6745 -4.0383 -2.7327
H -0.5186 2.6423 4.4049

Structure: O[C@@H](c1cccnc1)N1C[C@@H](CC2CCCCC2)CCCC[C@@H]1Cl

55
C20H31ClN2O
C 1.0542 -0.8375 -0.0256
C -0.8715 2.3894 -1.4871
H 1.9626 0.5473 -2.1175
H 1.0520 1.3035 0.1134
H -0.9031 3.1593 -0.7298
H 4.0284 2.2109 -1.9009
H 3.1448 -0.4029 1.4594
H -3.2691 -3.4595 -0.0234
H 2.5380 3.1815 0.5421
C -0.8949 -0.2351 1.5166
H -3.4398 0.8127 -0.4152
H -4.0020 -0.9379 0.4075
H 0.9306 -1.0700 2.0823
H 3.4106 0.0287 -1.2784
Cl -4.0560 0.1265 2.5323
C -1.1448 -3.1324 0.1835
H -2.0376 -0.6988 -2.1818
H 0.8334 -3.2375 1.0374
C -1.5110 0.2402 -2.2987
H 0.4618 1.9714 -4.4187
H -1.2373 -0.3680 2.5456
C -0.0989 -2.7002 1.2205
H 2.3912 2.8302 -1.7808
H 1.8016 -1.6211 -0.1949
C -3.0145 -2.2915 1.7679
C -0.1221 1.7302 -3.5395
C -2.5360 -3.3543 0.7805
C 1.7896 0.4990 0.0361
H -0.4221 -3.0085 2.2185
C 3.1221 2.1843 -1.2929
H -0.5107 0.7827 1.4680
C -0.7814 0.5081 -3.4451
C 2.5845 0.7464 -1.2432
C -3.2057 -0.9327 1.1457
H -2.9576 1.9401 1.4835
H -0.8336 -4.0673 -0.2846
C 3.8848 1.5836 1.0189
H -0.7192 -0.2083 -4.2514
N -2.0761 -0.2949 0.6318
H 0.3996 -0.8441 -0.8998
H -1.1949 -2.3918 -0.6133
H 4.1883 3.5033 0.0591
H -2.5363 -4.3042 1.3202
H 4.7294 1.0752 0.5468
C 2.7355 0.5896 1.2468
H -3.9768 -2.5901 2.1807
C -1.5562 1.1948 -1.2872
O -2.3373 2.0846 0.7581
C -2.4107 0.9514 -0.0682
H 2.1699 0.8887 2.1324
C 3.4313 2.7206 0.1126
H 4.2457 1.9620 1.9756
N -0.1587 2.6615 -2.5869
C 0.2580 -1.2074 1.2288
H -2.3319 -2.2120 2.6123

Structure: O[C@@H](c1cccnc1)N1C[C@H](CC2CCCCC2)CCCC[C@H]1Cl

18
C6H9NO2
H -1.4053 -0.1129 -0.4314
C 1.2888 -0.3522 -0.8596
N 1.2215 2.9879 -1.8001
C 1.0179 1.8556 -1.9139
H -0.3141 0.2799 -2.1657
H -1.5031 0.5416 3.0480
H 2.3626 -0.4500 -0.7761
H 0.4487 -1.7566 1.7639
C -1.1718 0.5357 2.0149
H -0.1182 0.8203 1.9655
C 0.5337 -0.9164 0.0842
O 1.1254 -1.6145 1.0900
C 0.7574 0.4158 -2.0365
H 1.2274 0.0718 -2.9582
H -1.3641 -1.8676 -0.1635
H -1.7600 1.2527 1.4386
O -1.3760 -0.7820 1.5246
C -0.9707 -0.9091 0.1752

Structure: COC/C(O)=C\CC#N